## Isomers, calculated (gas phase, 298.15 K)

### C8H9F3O3 (±0.03 eV)

| isomer | ΔH relative to the lowest isomer listed (eV) |
| --- | --- |
| CC(=O)OC1=CCC[C@H]1OC(F)(F)F | 0.000 |
| COC(=O)/C(=C/OC(F)(F)F)C1CC1 | 1.123 |

### C7H11NO4 (±0.01 eV)

| isomer | ΔH relative to the lowest isomer listed (eV) |
| --- | --- |
| NC(=O)[C@H]1COC(=O)[C@@H]1CCO | 0.000 |
| NC(=O)[C@H]1COC(=O)[C@H]1CCO | 0.047 |

### C17H16N2O2S (±0.04 eV)

| isomer | ΔH relative to the lowest isomer listed (eV) |
| --- | --- |
| C[C@H](c1ccccc1)c1cccc2c(S(N)(=O)=O)nccc12 | 0.000 |
| CC(C)c1ccc2ccc(S(=O)(=O)c3cccnn3)cc2c1 | 1.402 |

### C16H17NO (±0.012 eV)

| isomer | ΔH relative to the lowest isomer listed (eV) |
| --- | --- |
| COc1ccc(/C=C(/C)c2ccc(N)cc2)cc1 | 0.000 |
| COc1ccc(/C=C(\C)c2ccc(N)cc2)cc1 | 0.015 |